# Conformers (calculated, isolated molecules, atoms numbered as in the SMILES, hydrogens last, machine-learned potential, ±0.1 kcal/mol)

## C#Cc1cc(NC(C)=O)n[nH]1

| conformer | shape | relative energy (kcal/mol) |
| --- | --- | --- |
| 1 | C4-C5-N6-C7 -1°; C5-N6-C7-C8 -179° | 0.00 |
| 2 | C4-C5-N6-C7 -1°; C5-N6-C7-C8 0° | 3.38 |
| 3 | C4-C5-N6-C7 -180°; C5-N6-C7-C8 0° | 3.46 |
| 4 | C4-C5-N6-C7 177°; C5-N6-C7-C8 -177° | 7.18 |

## C#Cc1cc([Si](C)(C)C)[nH]n1

| conformer | shape | relative energy (kcal/mol) |
| --- | --- | --- |
| 1 | C4-C5-Si6-C7 175° | 0.00 |
| 2 | C4-C5-Si6-C7 0° | 0.14 |

## C#Cc1cc([Si](C)(C)C)n[nH]1

| conformer | shape | relative energy (kcal/mol) |
| --- | --- | --- |
| 1 | C4-C5-Si6-C7 -32° | 0.00 |
| 2 | C4-C5-Si6-C7 179° | 0.11 |

## C=C(C)c1cc(-c2cccs2)n[nH]1

| conformer | shape | relative energy (kcal/mol) |
| --- | --- | --- |
| 1 | C1-C2-C4-C5 171°; C5-C6-C7-C8 -6° | 0.00 |
| 2 | C1-C2-C4-C5 0°; C5-C6-C7-C8 -180° | 0.77 |

## C=C(C)c1cc(B(O)O)[nH]n1

| conformer | shape | relative energy (kcal/mol) |
| --- | --- | --- |
| 1 | C1-C2-C4-C5 -1°; C5-C6-B7-O8 0°; C6-B7-O8-H18 0°; C6-B7-O9-H19 -180° | 0.00 |
| 2 | C1-C2-C4-C5 178°; C5-C6-B7-O8 -1°; C6-B7-O8-H18 0°; C6-B7-O9-H19 180° | 0.82 |
| 3 | C1-C2-C4-C5 -1°; C5-C6-B7-O8 0°; C6-B7-O8-H18 -180°; C6-B7-O9-H19 -180° | 2.82 |

## C=C(C)c1cc(C#N)[nH]n1

| conformer | shape | relative energy (kcal/mol) |
| --- | --- | --- |
| 1 | C1-C2-C4-C5 0° | 0.00 |
| 2 | C1-C2-C4-C5 -180° | 0.84 |